Vibrations of CC(C)(C)[C@H]1C(=O)OC[C@@H]1C=O, C9H14O3 (calculated, isolated molecules, harmonic)

Vibrational wavenumbers, cm⁻¹: 53, 77, 82, 158, 183, 200, 236, 260, 269, 296, 320, 333, 357, 391, 407, 408, 500, 548, 602, 694, 715, 801, 885, 919, 950, 953, 956, 966, 995, 1043, 1054, 1083, 1090, 1122, 1134, 1170, 1217, 1238, 1258, 1272, 1290, 1318, 1328, 1362, 1405, 1407, 1410, 1418, 1435, 1488, 1494, 1501, 1513, 1519, 1529, 1531, 1786, 1846, 2897, 2992, 3024, 3030, 3036, 3040, 3098, 3099, 3103, 3107, 3115, 3126, 3144, 3145
Zero-point energy: 5.996 eV
Entropy at 298.15 K (vibrations below 60 cm^-1 counted as 60): 453.8 J/(mol K)
Rotational constants (GHz): 1.128, 0.922, 0.588